Calculated conformers (isolated molecules, atoms numbered as in the SMILES, hydrogens last, from a machine-learned potential, ±0.1 kcal/mol)

CSc1cccc(CCC[C@@H]2CCNCNC2)c1CCCO:

conformer,shape,ΔE (kcal/mol)
1,C1-S2-C3-C4 0°; C6-C7-C8-C9 -95°; C7-C8-C9-C10 65°; C8-C9-C10-C11 -179°; C9-C10-C11-C12 -63°,0.00
2,C1-S2-C3-C4 5°; C6-C7-C8-C9 106°; C7-C8-C9-C10 -59°; C8-C9-C10-C11 -177°; C9-C10-C11-C12 -59°,0.50
3,C1-S2-C3-C4 -89°; C6-C7-C8-C9 98°; C7-C8-C9-C10 -65°; C8-C9-C10-C11 -176°; C9-C10-C11-C12 -61°,1.09
4,C1-S2-C3-C4 0°; C6-C7-C8-C9 -91°; C7-C8-C9-C10 -179°; C8-C9-C10-C11 178°; C9-C10-C11-C12 -170°,1.28
5,C1-S2-C3-C4 66°; C6-C7-C8-C9 -108°; C7-C8-C9-C10 54°; C8-C9-C10-C11 176°; C9-C10-C11-C12 70°,1.51

CSc1cccc(N(O)/C=N/OCCO)c1:

conformer,shape,ΔE (kcal/mol)
1,C1-S2-C3-C4 171°; C6-C7-N8-O9 11°; C7-N8-O9-H23 98°; C7-N8-C10-N11 -19°; C10-N11-O12-C13 168°; hydrogen bond O15-H···N11 2.06 Å,0.00
2,C1-S2-C3-C4 0°; C6-C7-N8-O9 -168°; C7-N8-O9-H23 -131°; C7-N8-C10-N11 155°; C10-N11-O12-C13 -173°; hydrogen bond O9-H···N11 2.03 Å; hydrogen bond O15-H···N11 2.13 Å,0.92
3,C1-S2-C3-C4 1°; C6-C7-N8-O9 -9°; C7-N8-O9-H23 150°; C7-N8-C10-N11 -154°; C10-N11-O12-C13 178°; hydrogen bond O9-H···N11 1.93 Å,1.08
4,C1-S2-C3-C4 -180°; C6-C7-N8-O9 -175°; C7-N8-O9-H23 178°; C7-N8-C10-N11 -177°; C10-N11-O12-C13 177°; hydrogen bond O9-H···N11 1.92 Å,1.34
5,C1-S2-C3-C4 175°; C6-C7-N8-O9 2°; C7-N8-O9-H23 97°; C7-N8-C10-N11 -21°; C10-N11-O12-C13 -179°,1.95

CSc1cccc(N(O)/C=N\OCCO)c1:

conformer,shape,ΔE (kcal/mol)
1,C1-S2-C3-C4 179°; C6-C7-N8-O9 -176°; C7-N8-O9-H23 162°; C7-N8-C10-N11 -177°; C10-N11-O12-C13 -175°; hydrogen bond O9-H···O12 1.81 Å; hydrogen bond O15-H···N11 2.09 Å,0.00
2,C1-S2-C3-C4 179°; C6-C7-N8-O9 3°; C7-N8-O9-H23 159°; C7-N8-C10-N11 -175°; C10-N11-O12-C13 -177°; hydrogen bond O9-H···O12 1.83 Å; hydrogen bond O15-H···N11 2.08 Å,0.39
3,C1-S2-C3-C4 115°; C6-C7-N8-O9 2°; C7-N8-O9-H23 151°; C7-N8-C10-N11 -177°; C10-N11-O12-C13 -156°; hydrogen bond O9-H···O12 1.89 Å,1.54
4,C1-S2-C3-C4 128°; C6-C7-N8-O9 -1°; C7-N8-O9-H23 -158°; C7-N8-C10-N11 175°; C10-N11-O12-C13 -175°; hydrogen bond O9-H···O12 1.88 Å,2.02